**Bond dissociation enthalpy by substituent (calculated, gas phase, 298.15 K, machine-learned potential, ±0.6 kcal/mol)**

| substituent | molecule | product | bond dissociation enthalpy (kcal/mol) |
| --- | --- | --- | --- |
| vinyl | C=Cc1cccc(OC(C)=O)c1 | C=Cc1[c]c(OC(C)=O)ccc1 + [H] | 112.8 |
| methoxy | COc1cccc(OC(C)=O)c1 | COc1[c]c(OC(C)=O)ccc1 + [H] | 112.8 |
| hydroxy | CC(=O)Oc1cccc(O)c1 | CC(=O)Oc1[c]c(O)ccc1 + [H] | 113.4 |
| ethyl | CCc1cccc(OC(C)=O)c1 | CCc1[c]c(OC(C)=O)ccc1 + [H] | 113.4 |
| methyl | CC(=O)Oc1cccc(C)c1 | CC(=O)Oc1[c]c(C)ccc1 + [H] | 113.5 |
| H | CC(=O)Oc1ccccc1 (phenyl acetate) | CC(=O)Oc1[c]cccc1 + [H] | 113.9 |
| trifluoromethyl | CC(=O)Oc1cccc(C(F)(F)F)c1 | CC(=O)Oc1[c]c(C(F)(F)F)ccc1 + [H] | 114.8 |
| methylsulfonyl | CC(=O)Oc1cccc(S(C)(=O)=O)c1 | CC(=O)Oc1[c]c(S(C)(=O)=O)ccc1 + [H] | 114.8 |
| carboxy | CC(=O)Oc1cccc(C(=O)O)c1 | CC(=O)Oc1[c]c(C(=O)O)ccc1 + [H] | 115.0 |

| substituent | molecule | product | bond dissociation enthalpy (kcal/mol) |
| --- | --- | --- | --- |
| chloro | N#Cc1ccc(CPCl)cc1 | N#Cc1ccc(C[P]Cl)cc1 + [H] | 77.0 |
| isopropenyl | C=C(C)PCc1ccc(C#N)cc1 | C=C(C)[P]Cc1ccc(C#N)cc1 + [H] | 78.9 |
| dimethylphosphino | CP(C)PCc1ccc(C#N)cc1 | CP(C)[P]Cc1ccc(C#N)cc1 + [H] | 79.5 |
| 4-aminophenyl | N#Cc1ccc(CPc2ccc(N)cc2)cc1 | N#Cc1ccc(C[P]c2ccc(N)cc2)cc1 + [H] | 79.7 |
| 4-methylphenyl | Cc1ccc(PCc2ccc(C#N)cc2)cc1 | Cc1ccc([P]Cc2ccc(C#N)cc2)cc1 + [H] | 80.1 |
| cyclobutyl | N#Cc1ccc(CPC2CCC2)cc1 | N#Cc1ccc(C[P]C2CCC2)cc1 + [H] | 80.5 |
| benzyl | N#Cc1ccc(CPCc2ccccc2)cc1 | N#Cc1ccc(C[P]Cc2ccccc2)cc1 + [H] | 81.0 |
| carboxy | N#Cc1ccc(CPC(=O)O)cc1 | N#Cc1ccc(C[P]C(=O)O)cc1 + [H] | 81.4 |
| H | N#Cc1ccc(CP)cc1 | N#Cc1ccc(C[PH])cc1 + [H] | 81.7 |
| dihydroxyboryl | N#Cc1ccc(CPB(O)O)cc1 | N#Cc1ccc(C[P]B(O)O)cc1 + [H] | 82.1 |

| substituent | molecule | product | bond dissociation enthalpy (kcal/mol) |
| --- | --- | --- | --- |
| 4-aminophenyl | Nc1ccc(CC(=O)CC(O)C=O)cc1 | Nc1ccc(CC(=O)C[C](O)C=O)cc1 + [H] | 77.6 |
| phenoxy | O=CC(O)CC(=O)COc1ccccc1 | O=C[C](O)CC(=O)COc1ccccc1 + [H] | 78.4 |
| acetamido | CC(=O)NCC(=O)CC(O)C=O | CC(=O)NCC(=O)C[C](O)C=O + [H] | 78.6 |
| dimethylphosphino | CP(C)CC(=O)CC(O)C=O | CP(C)CC(=O)C[C](O)C=O + [H] | 78.7 |
| H | CC(=O)CC(O)C=O | CC(=O)C[C](O)C=O + [H] | 79.1 |
| chloromethyl | O=CC(O)CC(=O)CCCl | O=C[C](O)CC(=O)CCCl + [H] | 79.2 |
| trimethylsilyl | C[Si](C)(C)CC(=O)CC(O)C=O | C[Si](C)(C)CC(=O)C[C](O)C=O + [H] | 80.0 |